## Computed bond strengths (isolated molecules, 298.15 K, from a machine-learned potential, ±2 kJ/mol)

### O=C(CBr)NCC(F)(F)F

bond: radicals formed | bond dissociation enthalpy (kJ/mol)
C-F: O=C(CBr)NC[C](F)F + fluorine atom, [F] | 534.4
N-H: O=C(CBr)[N]CC(F)(F)F + hydrogen atom, [H] | 462.8
C-N: [NH]C(=O)CBr + [CH2]C(F)(F)F | 413.8
C-N: O=[C]CBr + [NH]CC(F)(F)F | 409.4
C-H: O=C(CBr)N[CH]C(F)(F)F + hydrogen atom, [H] | 398.3
C-H: O=C([CH]Br)NCC(F)(F)F + hydrogen atom, [H] | 394.3
C-C: [CH2]NC(=O)CBr + F[C](F)F | 386.2
C-C: O=[C]NCC(F)(F)F + [CH2]Br | 366.1
C-Br: [CH2]C(=O)NCC(F)(F)F + bromine atom, [Br] | 276.2

### CSc1nccc(S)n1

C-H: CSc1nc[c]c(S)n1 + hydrogen atom, [H] | 483.4
C-H: CSc1n[c]cc(S)n1 + hydrogen atom, [H] | 448.5
C-H: [CH2]Sc1nccc(S)n1 + hydrogen atom, [H] | 397.9
S-H: CSc1nccc([S])n1 + hydrogen atom, [H] | 371.8
C-S: C[S] + Sc1ccn[c]n1 | 363.5
C-S: CSc1n[c]ccn1 + sulfanyl radical, [SH] | 357.1
C-S: methyl radical, [CH3] + [S]c1nccc(S)n1 | 324.2